## Conformers (computed, gas phase, atoms numbered as in the SMILES, hydrogens last, ±0.1 kcal/mol)

### COCCOC(=N)CC(N)=O

conformer: shape | relative energy (kcal/mol)
- 1: C1-O2-C3-C4 -177°; O2-C3-C4-O5 68°; C3-C4-O5-C6 83°; C4-O5-C6-N7 0°; O5-C6-C8-C9 -72° | 0.00
- 2: C1-O2-C3-C4 176°; O2-C3-C4-O5 -78°; C3-C4-O5-C6 92°; C4-O5-C6-N7 -15°; O5-C6-C8-C9 168°; hydrogen bond N7-H···O2 2.13 Å; hydrogen bond N10-H···N7 1.94 Å | 0.27
- 3: C1-O2-C3-C4 -177°; O2-C3-C4-O5 68°; C3-C4-O5-C6 81°; C4-O5-C6-N7 0°; O5-C6-C8-C9 177°; hydrogen bond N7-H···O11 2.00 Å | 0.98
- 4: C1-O2-C3-C4 67°; O2-C3-C4-O5 55°; C3-C4-O5-C6 80°; C4-O5-C6-N7 1°; O5-C6-C8-C9 155°; hydrogen bond N7-H···O11 2.14 Å | 1.58

### COCCOC(=N)CC1CCC1

- 1: C1-O2-C3-C4 177°; O2-C3-C4-O5 -68°; C3-C4-O5-C6 -80°; C4-O5-C6-N7 -3°; O5-C6-C8-C9 -77° | 0.00
- 2: C1-O2-C3-C4 -178°; O2-C3-C4-O5 69°; C3-C4-O5-C6 176°; C4-O5-C6-N7 -2°; O5-C6-C8-C9 57° | 0.36
- 3: C1-O2-C3-C4 179°; O2-C3-C4-O5 179°; C3-C4-O5-C6 179°; C4-O5-C6-N7 1°; O5-C6-C8-C9 72° | 0.88
- 4: C1-O2-C3-C4 178°; O2-C3-C4-O5 -71°; C3-C4-O5-C6 -180°; C4-O5-C6-N7 0°; O5-C6-C8-C9 -88° | 0.93
- 5: C1-O2-C3-C4 -177°; O2-C3-C4-O5 70°; C3-C4-O5-C6 -179°; C4-O5-C6-N7 -1°; O5-C6-C8-C9 -118° | 1.04

### COCCOC(=N)CCC(=O)O

- 1: C1-O2-C3-C4 174°; O2-C3-C4-O5 -62°; C3-C4-O5-C6 -76°; C4-O5-C6-N7 -9°; O5-C6-C8-C9 -75° | 0.00
- 2: C1-O2-C3-C4 -78°; O2-C3-C4-O5 -57°; C3-C4-O5-C6 96°; C4-O5-C6-N7 21°; O5-C6-C8-C9 67° | 0.00
- 3: C1-O2-C3-C4 178°; O2-C3-C4-O5 61°; C3-C4-O5-C6 -157°; C4-O5-C6-N7 -12°; O5-C6-C8-C9 -49°; hydrogen bond O12-H···O2 1.90 Å | 0.39
- 4: C1-O2-C3-C4 178°; O2-C3-C4-O5 179°; C3-C4-O5-C6 178°; C4-O5-C6-N7 0°; O5-C6-C8-C9 -63° | 1.33
- 5: C1-O2-C3-C4 72°; O2-C3-C4-O5 63°; C3-C4-O5-C6 -174°; C4-O5-C6-N7 -2°; O5-C6-C8-C9 -59° | 1.62